Enthalpies of homolysis of COC(=O)CC=CCOP(=O)(OC)OC, calculated (gas phase, 298.15 K, ±3 kJ/mol)

bond	radicals formed	enthalpy of homolysis (kJ/mol)
O-P	COC(=O)CC=CC[O] + CO[P](=O)OC	476.4
O-P	COC(=O)CC=CCO[P](=O)OC + methoxy radical, C[O]	470.8
C-H	COC(=O)CC=[C]COP(=O)(OC)OC + hydrogen atom, [H]	461.4
C-H	COC(=O)C[C]=CCOP(=O)(OC)OC + hydrogen atom, [H]	454.8
C-C	[CH]=CCC(=O)OC + [CH2]OP(=O)(OC)OC	426.8
C-H	[CH2]OP(=O)(OC)OCC=CCC(=O)OC + hydrogen atom, [H]	421.3
C-O	methoxy radical, C[O] + COP(=O)(OC)OCC=CC[C]=O	420.8
C-H	[CH2]OC(=O)CC=CCOP(=O)(OC)OC + hydrogen atom, [H]	420.5
C-C	[CH2]C(=O)OC + [CH]=CCOP(=O)(OC)OC	411.9
C-O	COC(=O)CC=CCOP([O])(=O)OC + methyl radical, [CH3]	380.9
C-O	methyl radical, [CH3] + COP(=O)(OC)OCC=CCC([O])=O	367.4
C-H	COC(=O)CC=C[CH]OP(=O)(OC)OC + hydrogen atom, [H]	353.0
C-H	COC(=O)[CH]C=CCOP(=O)(OC)OC + hydrogen atom, [H]	349.5
C-C	CO[C]=O + [CH2]C=CCOP(=O)(OC)OC	330.1
C-O	[CH2]C=CCC(=O)OC + COP([O])(=O)OC	325.2